# Calculated effects of one substituent (gas phase, 298.15 K, ±2 kJ/mol)

## Bond dissociation enthalpy

{"substituent": "chloro", "molecule": "CC(=O)OCOC(=O)c1cccc(Cl)c1", "product": "CC(=O)OC[O] + O=[C]c1cccc(Cl)c1", "bond_dissociation_enthalpy_kj_per_mol": 406.9}
{"substituent": "dimethylamino", "molecule": "CC(=O)OCOC(=O)c1cccc(N(C)C)c1", "product": "CC(=O)OC[O] + CN(C)c1cccc([C]=O)c1", "bond_dissociation_enthalpy_kj_per_mol": 405.1}
{"substituent": "mercapto", "molecule": "CC(=O)OCOC(=O)c1cccc(S)c1", "product": "CC(=O)OC[O] + O=[C]c1cccc(S)c1", "bond_dissociation_enthalpy_kj_per_mol": 406.4}
{"substituent": "ethyl", "molecule": "CCc1cccc(C(=O)OCOC(C)=O)c1", "product": "CCc1cccc([C]=O)c1 + CC(=O)OC[O]", "bond_dissociation_enthalpy_kj_per_mol": 405.6}
{"substituent": "vinyl", "molecule": "C=Cc1cccc(C(=O)OCOC(C)=O)c1", "product": "C=Cc1cccc([C]=O)c1 + CC(=O)OC[O]", "bond_dissociation_enthalpy_kj_per_mol": 406.1}
{"substituent": "methylthio", "molecule": "CSc1cccc(C(=O)OCOC(C)=O)c1", "product": "CSc1cccc([C]=O)c1 + CC(=O)OC[O]", "bond_dissociation_enthalpy_kj_per_mol": 406.1}
{"substituent": "methyl", "molecule": "CC(=O)OCOC(=O)c1cccc(C)c1", "product": "CC(=O)OC[O] + Cc1cccc([C]=O)c1", "bond_dissociation_enthalpy_kj_per_mol": 405.5}
{"substituent": "amino", "molecule": "CC(=O)OCOC(=O)c1cccc(N)c1", "product": "CC(=O)OC[O] + Nc1cccc([C]=O)c1", "bond_dissociation_enthalpy_kj_per_mol": 405.2}
{"substituent": "fluoro", "molecule": "CC(=O)OCOC(=O)c1cccc(F)c1", "product": "CC(=O)OC[O] + O=[C]c1cccc(F)c1", "bond_dissociation_enthalpy_kj_per_mol": 406.9}
{"substituent": "cyclopropyl", "molecule": "CC(=O)OCOC(=O)c1cccc(C2CC2)c1", "product": "CC(=O)OC[O] + O=[C]c1cccc(C2CC2)c1", "bond_dissociation_enthalpy_kj_per_mol": 405.0}
{"substituent": "cyano", "molecule": "CC(=O)OCOC(=O)c1cccc(C#N)c1", "product": "CC(=O)OC[O] + N#Cc1cccc([C]=O)c1", "bond_dissociation_enthalpy_kj_per_mol": 408.6}
{"substituent": "nitro", "molecule": "CC(=O)OCOC(=O)c1cccc([N+](=O)[O-])c1", "product": "CC(=O)OC[O] + O=[C]c1cccc([N+](=O)[O-])c1", "bond_dissociation_enthalpy_kj_per_mol": 408.6}

## Hydration of the carbonyl group with O

{"substituent": "amino", "molecule": "CC(=O)CCC(N)=O", "product": "CC(O)(O)CCC(N)=O", "reaction_enthalpy_kj_per_mol": -27.9}
{"substituent": "dimethylamino", "molecule": "CC(=O)CCC(=O)N(C)C", "product": "CN(C)C(=O)CCC(C)(O)O", "reaction_enthalpy_kj_per_mol": -27.7}
{"substituent": "fluoro", "molecule": "CC(=O)CCC(=O)F", "product": "CC(O)(O)CCC(=O)F", "reaction_enthalpy_kj_per_mol": -22.7}
{"substituent": "chloro", "molecule": "CC(=O)CCC(=O)Cl", "product": "CC(O)(O)CCC(=O)Cl", "reaction_enthalpy_kj_per_mol": -21.3}
{"substituent": "hydroxy", "molecule": "CC(=O)CCC(=O)O", "product": "CC(O)(O)CCC(=O)O", "reaction_enthalpy_kj_per_mol": -24.7}
{"substituent": "methoxy", "molecule": "COC(=O)CCC(C)=O", "product": "COC(=O)CCC(C)(O)O", "reaction_enthalpy_kj_per_mol": -15.1}

## Oxidation of the sulfur atom with hydrogen peroxide with OO

{"substituent": "H", "molecule": "C=CCCSC", "product": "C=CCCS(C)=O + O", "reaction_enthalpy_kj_per_mol": -220.9}
{"substituent": "cyclobutyl", "molecule": "C=CCCSCC1CCC1", "product": "C=CCCS(=O)CC1CCC1 + O", "reaction_enthalpy_kj_per_mol": -218.3}
{"substituent": "4-(trifluoromethyl)phenyl", "molecule": "C=CCCSCc1ccc(C(F)(F)F)cc1", "product": "C=CCCS(=O)Cc1ccc(C(F)(F)F)cc1 + O", "reaction_enthalpy_kj_per_mol": -217.7}
{"substituent": "4-methylphenyl", "molecule": "C=CCCSCc1ccc(C)cc1", "product": "C=CCCS(=O)Cc1ccc(C)cc1 + O", "reaction_enthalpy_kj_per_mol": -218.4}
{"substituent": "methyl", "molecule": "C=CCCSCC", "product": "C=CCCS(=O)CC + O", "reaction_enthalpy_kj_per_mol": -220.8}
{"substituent": "cyano", "molecule": "C=CCCSCC#N", "product": "C=CCCS(=O)CC#N + O", "reaction_enthalpy_kj_per_mol": -211.8}
{"substituent": "4-cyanophenyl", "molecule": "C=CCCSCc1ccc(C#N)cc1", "product": "C=CCCS(=O)Cc1ccc(C#N)cc1 + O", "reaction_enthalpy_kj_per_mol": -217.1}